## Calculated bond lengths and angles (gas phase, atoms numbered as in the SMILES, hydrogens last)

### Cn1nnc2ccc([Si](C)(C)C)c(OC/N=C\[C@H]3NOC[C@H]3Cl)c21

| bond | length (Å) |
| --- | --- |
| C1-N2 | 1.449 |
| N2:N3 | 1.351 |
| N3:N4 | 1.296 |
| N4:C5 | 1.372 |
| C5:C6 | 1.402 |
| C6:C7 | 1.378 |
| C7:C8 | 1.429 |
| C8-Si9 | 1.891 |
| Si9-C10 | 1.865 |
| Si9-C11 | 1.868 |
| Si9-C12 | 1.870 |
| C8:C13 | 1.386 |
| C13-O14 | 1.381 |
| O14-C15 | 1.422 |
| C15-N16 | 1.455 |
| N16=C17 | 1.273 |
| C17-C18 | 1.510 |
| C18-N19 | 1.461 |
| N19-O20 | 1.445 |
| O20-C21 | 1.438 |
| C21-C22 | 1.514 |
| C22-Cl23 | 1.791 |
| C13:C24 | 1.405 |
| C24:N2 | 1.358 |
| C24:C5 | 1.398 |
| C22-C18 | 1.525 |

| angle | value (degrees) |
| --- | --- |
| C1-N2-N3 | 119.8 |
| C1-N2-C24 | 130.4 |
| N3-N2-C24 | 109.6 |
| N2-N3-N4 | 109.8 |
| N3-N4-C5 | 107.9 |
| N4-C5-C6 | 130.8 |
| N4-C5-C24 | 108.5 |
| C6-C5-C24 | 120.7 |
| C5-C6-C7 | 116.9 |
| C6-C7-C8 | 123.6 |
| C7-C8-Si9 | 116.5 |
| C7-C8-C13 | 118.4 |
| Si9-C8-C13 | 125.2 |
| C8-Si9-C10 | 113.1 |

### Cn1nnc2ccc([Si](C)(C)C)c(OC/N=C\[C@H]3NOC[C@@H]3Cl)c21

| bond | length (Å) |
| --- | --- |
| C1-N2 | 1.450 |
| N2:N3 | 1.351 |
| N3:N4 | 1.294 |
| N4:C5 | 1.372 |
| C5:C6 | 1.400 |
| C6:C7 | 1.379 |
| C7:C8 | 1.426 |
| C8-Si9 | 1.890 |
| Si9-C10 | 1.868 |
| Si9-C11 | 1.865 |
| Si9-C12 | 1.871 |
| C8:C13 | 1.388 |
| C13-O14 | 1.382 |
| O14-C15 | 1.424 |
| C15-N16 | 1.448 |
| N16=C17 | 1.271 |
| C17-C18 | 1.518 |
| C18-N19 | 1.458 |
| N19-O20 | 1.429 |
| O20-C21 | 1.437 |
| C21-C22 | 1.530 |
| C22-Cl23 | 1.792 |
| C13:C24 | 1.405 |
| C24:N2 | 1.360 |
| C24:C5 | 1.400 |
| C22-C18 | 1.539 |

| angle | value (degrees) |
| --- | --- |
| C1-N2-N3 | 119.3 |
| C1-N2-C24 | 130.6 |
| N3-N2-C24 | 109.6 |
| N2-N3-N4 | 110.0 |
| N3-N4-C5 | 107.9 |
| N4-C5-C6 | 130.5 |
| N4-C5-C24 | 108.4 |
| C6-C5-C24 | 121.1 |
| C5-C6-C7 | 117.1 |
| C6-C7-C8 | 123.2 |
| C7-C8-Si9 | 119.5 |
| C7-C8-C13 | 118.7 |
| Si9-C8-C13 | 121.6 |
| C8-Si9-C10 | 107.5 |

### Cn1nnc2cncc(/N=N/c3nccs3)c21

| bond | length (Å) |
| --- | --- |
| C1-N2 | 1.447 |
| N2:N3 | 1.364 |
| N3:N4 | 1.287 |
| N4:C5 | 1.376 |
| C5:C6 | 1.397 |
| C6:N7 | 1.327 |
| N7:C8 | 1.349 |
| C8:C9 | 1.392 |
| C9-N10 | 1.406 |
| N10=N11 | 1.258 |
| N11-C12 | 1.396 |
| C12:N13 | 1.302 |
| N13:C14 | 1.366 |
| C14:C15 | 1.366 |
| C15:S16 | 1.710 |
| C9:C17 | 1.403 |
| C17:N2 | 1.349 |
| C17:C5 | 1.395 |
| S16:C12 | 1.738 |

| angle | value (degrees) |
| --- | --- |
| C1-N2-N3 | 120.0 |
| C1-N2-C17 | 130.6 |
| N3-N2-C17 | 109.5 |
| N2-N3-N4 | 109.8 |
| N3-N4-C5 | 107.8 |
| N4-C5-C6 | 131.8 |
| N4-C5-C17 | 108.5 |
| C6-C5-C17 | 119.7 |
| C5-C6-N7 | 121.0 |
| C6-N7-C8 | 119.0 |
| N7-C8-C9 | 124.8 |
| C8-C9-N10 | 126.3 |
| C8-C9-C17 | 115.5 |
| N10-C9-C17 | 118.1 |